Tautomers (calculated, isolated molecules, 298.15 K, machine-learned potential, ±0.4 kcal/mol):

tautomer A	tautomer B	ΔH (A to B) (kcal/mol)	ΔG (A to B) (kcal/mol)	B at equilibrium (%)
O=[N+]([O-])c1ccc(C(O)=C2CC2)cc1	O=C(c1ccc([N+](=O)[O-])cc1)C1CC1	-20.2	-19.9	>99
CS(=O)(=O)CC(C=CO)c1ccncc1	CS(=O)(=O)CC(CC=O)c1ccncc1	-9.8	-9.1	>99
C=C(O)OC=CC(=O)O	CC(=O)OC=CC(=O)O	-25.4	-25.9	>99
COC(O)=CN=C(CP(C)C)OC	COC(=O)CN=C(CP(C)C)OC	-19.0	-19.3	>99
O=NCc1ncncn1	ON=Cc1ncncn1	-14.9	-13.8	>99
ON=C=C1N=CNC=N1	ON=Cc1ncncn1	-36.8	-35.0	>99
O=NC=C1N=CNC=N1	ON=Cc1ncncn1	-26.4	-25.4	>99
O=NC=C1N=CN=CN1	ON=Cc1ncncn1	-18.1	-17.8	>99
COC(=O)C=C(O)N=[N+]=[N-]	COC(=O)CC(=O)N=[N+]=[N-]	-3.9	-5.1	>99
COC(O)=CC(=O)N=[N+]=[N-]	COC(=O)CC(=O)N=[N+]=[N-]	-6.5	-7.8	>99